Bond lengths and angles of N#CCc1ccnc(OC(F)(F)F)n1 (calculated, isolated molecules, atoms numbered as in the SMILES, hydrogens last)

bond: length (Å)
N1#C2: 1.155
C2-C3: 1.460
C3-C4: 1.508
C4:C5: 1.383
C5:C6: 1.391
C6:N7: 1.330
N7:C8: 1.325
C8-O9: 1.365
O9-C10: 1.364
C10-F11: 1.325
C10-F12: 1.320
C10-F13: 1.324
C8:N14: 1.316
N14:C4: 1.338

angle: value (degrees)
N1-C2-C3: 178.5
C2-C3-C4: 113.4
C3-C4-C5: 124.1
C3-C4-N14: 114.1
C5-C4-N14: 121.8
C4-C5-C6: 116.3
C5-C6-N7: 123.0
C6-N7-C8: 114.5
N7-C8-O9: 112.1
N7-C8-N14: 128.8
O9-C8-N14: 119.1
C8-O9-C10: 120.3
O9-C10-F11: 112.5
O9-C10-F12: 106.1